## Geometry (computed, isolated molecules, Å, at the energy minimum)

### NN[C@H]1CC[C@@H]([C@@H](O)c2cnccn2)C1, C10H16N4O

31
NN[C@H]1CC[C@@H]([C@@H](O)c2cnccn2)C1 C10H16N4O
N -0.715 -2.276 1.994
N 0.116 -2.396 0.838
C 1.326 -1.582 0.999
C 2.259 -1.860 -0.174
C 1.611 -1.118 -1.347
C 0.909 0.110 -0.717
C -0.514 0.288 -1.256
O -1.365 -0.796 -0.951
C -1.109 1.581 -0.751
C -2.162 1.614 0.165
N -2.670 2.758 0.626
C -2.119 3.876 0.152
C -1.075 3.848 -0.763
N -0.563 2.706 -1.219
C 0.968 -0.111 0.814
H -1.662 -2.508 1.727
H -0.421 -2.921 2.719
H 0.386 -3.361 0.684
H 1.794 -1.777 1.969
H 3.236 -1.433 0.057
H 2.403 -2.926 -0.362
H 2.338 -0.826 -2.102
H 0.874 -1.757 -1.834
H 1.444 1.023 -0.978
H -0.443 0.381 -2.346
H -0.872 -1.444 -0.413
H -2.596 0.691 0.520
H -2.520 4.815 0.510
H -0.642 4.766 -1.139
H 0.035 0.128 1.324
H 1.751 0.507 1.254

Rotational constants (GHz): 1.188, 0.386, 0.339

### Nc1ccc([C@H]2NC(=O)[C@H]2C(F)(F)F)cc1, C10H9F3N2O

25
Nc1ccc([C@H]2NC(=O)[C@H]2C(F)(F)F)cc1 C10H9F3N2O
N -2.609 -3.198 -0.598
C -1.672 -2.167 -0.564
C -0.306 -2.443 -0.662
C 0.617 -1.410 -0.689
C 0.211 -0.079 -0.609
C 1.246 1.006 -0.615
N 0.778 2.348 -0.971
C 1.230 2.980 0.152
O 1.231 4.123 0.512
C 1.755 1.644 0.724
C 1.156 1.198 2.027
F -0.169 1.356 2.066
F 1.671 1.900 3.040
F 1.415 -0.094 2.265
C -1.151 0.193 -0.519
C -2.083 -0.835 -0.500
H -3.493 -2.972 -0.175
H -2.263 -4.087 -0.278
H 0.029 -3.470 -0.726
H 1.671 -1.645 -0.768
H 2.098 0.690 -1.218
H 0.428 2.722 -1.837
H 2.838 1.629 0.830
H -1.489 1.218 -0.453
H -3.138 -0.604 -0.434

Rotational constants (GHz): 1.017, 0.347, 0.309

### Nc1ccc([C@H]2NC(=O)[C@@H]2C(F)(F)F)cc1, C10H9F3N2O

25
Nc1ccc([C@H]2NC(=O)[C@@H]2C(F)(F)F)cc1 C10H9F3N2O
N 3.368 2.171 -1.741
C 2.191 1.576 -1.291
C 1.888 0.254 -1.631
C 0.745 -0.355 -1.139
C -0.128 0.333 -0.297
C -1.342 -0.328 0.279
N -2.004 -1.325 -0.569
C -1.878 -2.376 0.292
O -2.229 -3.521 0.259
C -1.106 -1.486 1.295
C -1.753 -1.313 2.638
F -3.059 -1.039 2.526
F -1.630 -2.405 3.389
F -1.195 -0.295 3.309
C 0.176 1.650 0.038
C 1.321 2.267 -0.447
H 3.345 3.176 -1.770
H 3.736 1.782 -2.592
H 2.555 -0.295 -2.283
H 0.524 -1.377 -1.421
H -2.036 0.420 0.666
H -2.479 -1.245 -1.453
H -0.063 -1.760 1.425
H -0.490 2.203 0.688
H 1.542 3.290 -0.172

Rotational constants (GHz): 1.082, 0.283, 0.249

### CNC(=O)NNC(C)=O, C4H9N3O2

18
CNC(=O)NNC(C)=O C4H9N3O2
C 1.405 -0.420 2.515
N 0.827 -0.507 1.191
C 1.404 0.143 0.156
O 2.472 0.722 0.209
N 0.671 0.139 -1.035
N -0.365 -0.752 -1.211
C -1.658 -0.333 -1.453
C -1.933 1.131 -1.255
O -2.498 -1.145 -1.777
H 2.484 -0.512 2.437
H 1.176 0.530 2.997
H 1.018 -1.232 3.122
H -0.097 -0.878 1.064
H 1.240 0.344 -1.841
H -0.155 -1.703 -1.478
H -3.005 1.280 -1.317
H -1.435 1.715 -2.028
H -1.552 1.477 -0.296

Rotational constants (GHz): 3.190, 0.866, 0.795